Deprotonation enthalpies (computed, isolated molecules, 298.15 K, machine-learned potential, ±0.5 kcal/mol)

NCc1cc(N)cs1:

ion formed: atom | deprotonation enthalpy (kcal/mol)
- [NH-]c1csc(CN)c1: N | 367.4
- [NH-]Cc1cc(N)cs1: N | 389.3

CC(=O)c1cccc(C#N)c1C(C)(C)C:

- [CH2-]C(=O)c1cccc(C#N)c1C(C)(C)C: C | 351.2

CCNC(=O)NCNC(C)=O:

- CCNC(=O)NC[N-]C(C)=O: N | 349.6
- CCNC(=O)[N-]CNC(C)=O: N | 352.5
- CC[N-]C(=O)NCNC(C)=O: N | 353.6
- [CH2-]C(=O)NCNC(=O)NCC: C | 369.2

CC(C=O)CCC(C)(C)C:

- C[C-](C=O)CCC(C)(C)C: C | 361.0

NNC1CCNC1:

- NNC1CC[N-]C1: N | 385.3
- N[N-]C1CCNC1: N | 386.3
- [NH-]NC1CCNC1: N | 389.7

NC1([N+](=O)[O-])CC1Br:

- [NH-]C1([N+](=O)[O-])CC1Br: N | 363.1

CS(=O)N1CC1c1ccc(F)cc1:

- [CH2-]S(=O)N1CC1c1ccc(F)cc1: C | 368.4

CCc1csc(CN)n1:

- CCc1csc(C[NH-])n1: N | 382.9

O=CCS(=O)(=O)NCO:

- O=C[CH-]S(=O)(=O)NCO: C | 330.6
- O=CCS(=O)(=O)[N-]CO: N | 333.2
- O=CCS(=O)(=O)NC[O-]: O | 344.9

C=CC(O)C(O)CN:

- C=CC(O)C([O-])CN: O | 357.2
- C=CC([O-])C(O)CN: O | 358.0